Vibrations of C1CS[C@@]23CCC[C@@H]2COCC[C@H]3C1, C12H20OS (calculated, isolated molecules, harmonic)

Vibrational wavenumbers, cm⁻¹: 59, 134, 136, 149, 206, 231, 253, 270, 286, 344, 373, 374, 392, 403, 460, 472, 516, 532, 596, 642, 703, 744, 802, 826, 839, 852, 872, 876, 917, 928, 955, 962, 979, 1004, 1012, 1028, 1043, 1050, 1082, 1084, 1101, 1119, 1124, 1168, 1170, 1190, 1205, 1207, 1231, 1245, 1279, 1283, 1287, 1292, 1306, 1325, 1334, 1340, 1348, 1360, 1368, 1380, 1385, 1390, 1401, 1410, 1425, 1469, 1479, 1487, 1490, 1496, 1498, 1501, 1509, 1516, 2970, 2984, 2998, 3023, 3025, 3030, 3031, 3042, 3049, 3052, 3058, 3066, 3080, 3083, 3084, 3090, 3096, 3101, 3102, 3112
Zero-point energy: 192.4 kcal/mol
Entropy at 298.15 K (vibrations below 60 cm^-1 counted as 60): 450.6 J/(mol K)
Rotational constants (GHz): 0.829, 0.642, 0.462